Electron affinities of radicals (computed, gas phase, 298.15 K, ±0.5 kcal/mol)

radical	anion	electron affinity (kcal/mol)
[CH2]C(=O)OCNC(=O)CC=O	[CH2-]C(=O)OCNC(=O)CC=O	55.3
CC(=O)OCNC(=O)[CH]C=O	CC(=O)OCNC(=O)[CH-]C=O	73.1
CC(=O)OC[N]C(=O)CC=O	CC(=O)OC[N-]C(=O)CC=O	79.7